## Tautomeric equilibria, calculated (gas phase, 298.15 K, machine-learned potential, ±0.4 kcal/mol)

tautomer A: tautomer B; ΔH (A to B) (kcal/mol); ΔG (A to B) (kcal/mol)
C#CCC=C(O)C=C: C#CCCC(=O)C=C; -9.9; -10.0
C=CC(O)=CBr: C=CC(=O)CBr; -4.9; -5.8
C=CC(O)=CC(=O)O: C=CC(=O)CC(=O)O; 4.5; 3.5
C=CC(=O)C=C(O)O: C=CC(=O)CC(=O)O; -4.6; -5.2
C=CC(=O)CC(=N)O: C=CC(=O)CC(N)=O; -13.2; -13.4
C=CC(O)=CC(=N)O: C=CC(=O)CC(N)=O; -11.1; -12.4
C=CC(O)=CC(N)=O: C=CC(=O)CC(N)=O; 2.9; 2.6
C=CC(=O)C=C(N)O: C=CC(=O)CC(N)=O; -2.3; -3.2